Heats of reaction, computed (gas phase, 298.15 K, machine-learned potential, ±0.8 kcal/mol)

reaction: ΔH (kcal/mol); ΔG (kcal/mol)
- ethane (CC) + O=CNc1cscc1-c1ccccc1 -> CC(=O)Nc1cscc1-c1ccccc1 + methane (C): -8.9; -8.7